## Bond lengths and angles (computed, isolated molecules, atoms numbered as in the SMILES, hydrogens last)

### CP(C)O[C@H]1CC[C@H]1OC(F)(F)F

bond: length (Å)
- C1-P2: 1.826
- P2-C3: 1.825
- P2-O4: 1.663
- O4-C5: 1.412
- C5-C6: 1.540
- C6-C7: 1.550
- C7-C8: 1.526
- C8-O9: 1.427
- O9-C10: 1.338
- C10-F11: 1.336
- C10-F12: 1.322
- C10-F13: 1.339
- C8-C5: 1.546

angle: value (degrees)
- C1-P2-C3: 98.1
- C1-P2-O4: 97.6
- C3-P2-O4: 99.5
- P2-O4-C5: 117.9
- O4-C5-C6: 108.2
- O4-C5-C8: 112.2
- C6-C5-C8: 86.5
- C5-C6-C7: 88.6
- C6-C7-C8: 86.9
- C7-C8-O9: 115.9
- C7-C8-C5: 89.2
- O9-C8-C5: 117.6
- C8-O9-C10: 115.4
- O9-C10-F11: 112.8

### CP(C)O[C@H]1CN[C@H]2[C@@H]1CCC[C@H]2F

bond: length (Å)
- C1-P2: 1.821
- P2-C3: 1.831
- P2-O4: 1.655
- O4-C5: 1.432
- C5-C6: 1.532
- C6-N7: 1.472
- N7-C8: 1.463
- C8-C9: 1.532
- C9-C10: 1.530
- C10-C11: 1.525
- C11-C12: 1.527
- C12-C13: 1.508
- C13-F14: 1.398
- C9-C5: 1.524
- C13-C8: 1.513

angle: value (degrees)
- C1-P2-C3: 98.6
- C1-P2-O4: 96.4
- C3-P2-O4: 100.3
- P2-O4-C5: 117.0
- O4-C5-C6: 111.7
- O4-C5-C9: 107.1
- C6-C5-C9: 103.1
- C5-C6-N7: 105.4
- C6-N7-C8: 108.4
- N7-C8-C9: 102.2
- N7-C8-C13: 112.0
- C9-C8-C13: 113.0
- C8-C9-C10: 112.1
- C8-C9-C5: 100.6

### CP(C)OC[C@]1(NO)CCCN[C@@H]1[N+](=O)[O-]

bond: length (Å)
- C1-P2: 1.821
- P2-C3: 1.832
- P2-O4: 1.656
- O4-C5: 1.419
- C5-C6: 1.525
- C6-N7: 1.469
- N7-O8: 1.438
- C6-C9: 1.529
- C9-C10: 1.525
- C10-C11: 1.518
- C11-N12: 1.465
- N12-C13: 1.415
- C13-N14: 1.543
- N14=O15: 1.223
- N14-O16: 1.222
- C13-C6: 1.545

angle: value (degrees)
- C1-P2-C3: 98.5
- C1-P2-O4: 96.2
- C3-P2-O4: 100.4
- P2-O4-C5: 116.0
- O4-C5-C6: 108.4
- C5-C6-N7: 109.2
- C5-C6-C9: 110.7
- C5-C6-C13: 110.9
- N7-C6-C9: 107.2
- N7-C6-C13: 107.9
- C9-C6-C13: 110.8
- C6-N7-O8: 108.9
- C6-C9-C10: 112.2
- C9-C10-C11: 110.3

### CP(C)O/N=C(\CCO)c1nnno1

bond: length (Å)
- C1-P2: 1.825
- P2-C3: 1.822
- P2-O4: 1.700
- O4-N5: 1.384
- N5=C6: 1.284
- C6-C7: 1.496
- C7-C8: 1.527
- C8-O9: 1.414
- C6-C10: 1.460
- C10:N11: 1.302
- N11:N12: 1.375
- N12:N13: 1.248
- N13:O14: 1.421
- O14:C10: 1.322

angle: value (degrees)
- C1-P2-C3: 99.2
- C1-P2-O4: 99.1
- C3-P2-O4: 93.6
- P2-O4-N5: 109.0
- O4-N5-C6: 111.4
- N5-C6-C7: 126.7
- N5-C6-C10: 114.8
- C7-C6-C10: 118.5
- C6-C7-C8: 111.4
- C7-C8-O9: 112.5
- C6-C10-N11: 125.0
- C6-C10-O14: 122.1
- N11-C10-O14: 113.0
- C10-N11-N12: 103.9

### CP(C)O/N=C(/Cl)[C@H]1CN1C=O

bond: length (Å)
- C1-P2: 1.824
- P2-C3: 1.824
- P2-O4: 1.675
- O4-N5: 1.413
- N5=C6: 1.274
- C6-Cl7: 1.719
- C6-C8: 1.480
- C8-C9: 1.499
- C9-N10: 1.441
- N10-C11: 1.396
- C11=O12: 1.203
- N10-C8: 1.458

angle: value (degrees)
- C1-P2-C3: 99.2
- C1-P2-O4: 101.7
- C3-P2-O4: 101.7
- P2-O4-N5: 114.6
- O4-N5-C6: 110.7
- N5-C6-Cl7: 115.7
- N5-C6-C8: 126.9
- Cl7-C6-C8: 117.5
- C6-C8-C9: 121.8
- C6-C8-N10: 117.5
- C9-C8-N10: 58.3
- C8-C9-N10: 59.4
- C9-N10-C11: 119.4
- C9-N10-C8: 62.3